Conformers (computed, isolated molecules, atoms numbered as in the SMILES, hydrogens last, ±0.1 kcal/mol):

**O=C(COc1ccccc1)Oc1ccccc1**

conformer	shape	relative energy (kcal/mol)
1	O1-C2-C3-O4 160°; C2-C3-O4-C5 -66°; C3-O4-C5-C6 -3°; O1-C2-O11-C12 -7°; C2-O11-C12-C13 -118°	0.00
2	O1-C2-C3-O4 -160°; C2-C3-O4-C5 66°; C3-O4-C5-C6 -176°; O1-C2-O11-C12 5°; C2-O11-C12-C13 -75°	0.04
3	O1-C2-C3-O4 -12°; C2-C3-O4-C5 -73°; C3-O4-C5-C6 -2°; O1-C2-O11-C12 -2°; C2-O11-C12-C13 -120°	0.66
4	O1-C2-C3-O4 -10°; C2-C3-O4-C5 -74°; C3-O4-C5-C6 0°; O1-C2-O11-C12 -1°; C2-O11-C12-C13 -105°	0.80
5	O1-C2-C3-O4 1°; C2-C3-O4-C5 180°; C3-O4-C5-C6 -1°; O1-C2-O11-C12 0°; C2-O11-C12-C13 -61°	1.51

**COCc1ccccc1 (methoxymethylbenzene)**

conformer	shape	relative energy (kcal/mol)
1	C1-O2-C3-C4 69°; O2-C3-C4-C5 -134°	0.00
2	C1-O2-C3-C4 179°; O2-C3-C4-C5 -35°	0.58

**COP(=O)(OC)c1ccccc1 (dimethoxyphosphorylbenzene)**

conformer	shape	relative energy (kcal/mol)
1	C1-O2-P3-O4 51°; O2-P3-O5-C6 170°; O2-P3-C7-C8 54°	0.00
2	C1-O2-P3-O4 -50°; O2-P3-O5-C6 -171°; O2-P3-C7-C8 -60°	0.00
3	C1-O2-P3-O4 -49°; O2-P3-O5-C6 174°; O2-P3-C7-C8 -129°	0.41
4	C1-O2-P3-O4 -47°; O2-P3-O5-C6 -51°; O2-P3-C7-C8 -154°	1.88
5	C1-O2-P3-O4 -46°; O2-P3-O5-C6 52°; O2-P3-C7-C8 160°	2.14